## Vibrations, computed (isolated molecules, harmonic)

### CC(=O)[C@H]1c2nonc2[C@H](O)[C@H]1/C=N\O, C8H9N3O4

Frequencies (harmonic, cm-1): 27, 57, 66, 97, 141, 149, 157, 158, 224, 263, 293, 308, 334, 349, 423, 469, 492, 520, 546, 568, 610, 700, 705, 756, 779, 822, 833, 860, 867, 874, 918, 972, 984, 1043, 1052, 1073, 1105, 1132, 1190, 1202, 1216, 1242, 1272, 1305, 1336, 1348, 1360, 1379, 1400, 1408, 1452, 1472, 1484, 1546, 1644, 1711, 1778, 3037, 3041, 3052, 3112, 3129, 3169, 3195, 3839, 3844
Zero-point energy: 4.828 eV
Entropy at 298.15 K (vibrations below 60 cm^-1 counted as 60): 490.8 J/(mol K)
Rotational constants (GHz): 0.886, 0.543, 0.402

### CC(=O)[C@H]1c2nonc2[C@H](O)[C@@H]1/C=N/O, C8H9N3O4

Frequencies (harmonic, cm-1): 49, 61, 76, 117, 123, 133, 162, 171, 205, 288, 312, 323, 368, 379, 397, 448, 496, 523, 571, 598, 610, 632, 717, 756, 791, 825, 836, 851, 876, 923, 962, 971, 1008, 1043, 1057, 1065, 1082, 1143, 1192, 1205, 1237, 1241, 1276, 1288, 1336, 1344, 1371, 1405, 1423, 1438, 1463, 1474, 1485, 1560, 1653, 1702, 1776, 3032, 3042, 3045, 3072, 3115, 3136, 3169, 3724, 3838
Zero-point energy: 4.835 eV
Entropy at 298.15 K (vibrations below 60 cm^-1 counted as 60): 488.7 J/(mol K)
Rotational constants (GHz): 0.836, 0.502, 0.336

### O/N=C(/CCl)[C@H]1CO1, C4H6ClNO2

Frequencies (harmonic, cm-1): 52, 89, 153, 228, 276, 293, 350, 436, 468, 610, 642, 754, 770, 870, 913, 924, 1010, 1030, 1103, 1168, 1180, 1194, 1274, 1291, 1330, 1401, 1426, 1475, 1526, 1701, 3116, 3127, 3180, 3189, 3233, 3845
Zero-point energy: 2.828 eV
Entropy at 298.15 K (vibrations below 60 cm^-1 counted as 60): 378.3 J/(mol K)
Rotational constants (GHz): 2.087, 1.415, 0.973

### CSCC=C=C[S@](C)=O, C6H10OS2

Frequencies (harmonic, cm-1): 28, 46, 58, 103, 139, 171, 196, 228, 261, 288, 320, 359, 373, 481, 556, 680, 699, 736, 767, 782, 859, 880, 952, 969, 976, 982, 1030, 1105, 1126, 1193, 1231, 1262, 1330, 1359, 1408, 1454, 1466, 1471, 1475, 1491, 2006, 3043, 3044, 3062, 3122, 3134, 3149, 3152, 3155, 3157, 3166
Zero-point energy: 3.997 eV
Entropy at 298.15 K (vibrations below 60 cm^-1 counted as 60): 453.5 J/(mol K)
Rotational constants (GHz): 2.358, 0.521, 0.469

### CC(C)c1cccc(CCBr)c1, C11H15Br

Frequencies (harmonic, cm-1): 24, 33, 71, 75, 126, 166, 202, 234, 261, 268, 303, 325, 364, 464, 468, 552, 568, 601, 689, 718, 743, 762, 812, 881, 913, 921, 933, 941, 973, 984, 993, 1017, 1062, 1088, 1107, 1137, 1140, 1166, 1188, 1209, 1236, 1268, 1293, 1320, 1344, 1351, 1351, 1383, 1402, 1421, 1478, 1485, 1492, 1497, 1500, 1510, 1513, 1528, 1636, 1655, 3031, 3034, 3037, 3058, 3098, 3105, 3108, 3110, 3115, 3118, 3155, 3167, 3170, 3176, 3198
Zero-point energy: 6.312 eV
Entropy at 298.15 K (vibrations below 60 cm^-1 counted as 60): 479.8 J/(mol K)
Rotational constants (GHz): 1.285, 0.244, 0.218

### N[C@H](F)C(=O)OCCl, C3H5ClFNO2

Frequencies (harmonic, cm-1): 37, 63, 90, 219, 270, 321, 340, 411, 454, 558, 694, 767, 776, 792, 879, 959, 1029, 1046, 1149, 1215, 1287, 1304, 1368, 1380, 1474, 1494, 1654, 1835, 3126, 3133, 3210, 3543, 3648
Zero-point energy: 2.512 eV
Entropy at 298.15 K (vibrations below 60 cm^-1 counted as 60): 386.5 J/(mol K)
Rotational constants (GHz): 3.758, 0.876, 0.824